Computed positions (Å), a relaxed molecule. Atoms in no particular order

7
C2H2O3
C -0.173 -0.581 -0.416
H -0.467 1.148 -1.042
O 0.366 1.342 0.872
O -0.600 0.244 -1.368
O -0.191 -1.777 -0.493
C 0.354 0.137 0.820
H 0.710 -0.514 1.628

Bonds of each atom but hydrogen, with their lengths:
C1: O4 1.330, O5 1.199, C6 1.523
O3: C6 1.206
O4: C1 1.330, H2 0.970
O5: C1 1.199
C6: C1 1.523, O3 1.206, H7 1.097

Double bonds: C1=O5, O3=C6

SMILES: O=CC(=O)O

Atoms in the order of the SMILES: O3, C6, C1, O5, O4